Calculated positions (nm) and forces (kJ/mol/nm, ±9), a distorted molecule. Atoms in the order of the SMILES, hydrogens last

CSC/N=C/Oc1ccccc1

Energy above the relaxed shape: 36.5 kJ/mol

Positions:
C1 0.0952 -0.2887 -0.1239
S2 0.2483 -0.2558 -0.0349
C3 0.2670 -0.0814 -0.0778
N4 0.1568 -0.0026 -0.0276
C5 0.1842 0.0811 0.0623
O6 0.0922 0.1595 0.1225
C7 -0.0412 0.1374 0.0890
C8 -0.1057 0.0227 0.1328
C9 -0.2405 0.0065 0.1039
C10 -0.3095 0.1042 0.0326
C11 -0.2432 0.2186 -0.0099
C12 -0.1079 0.2357 0.0181
H13 0.0174 -0.2206 -0.0906
H14 0.1100 -0.2787 -0.2312
H15 0.0666 -0.3912 -0.1011
H16 0.2698 -0.0725 -0.1863
H17 0.3643 -0.0516 -0.0374
H18 0.2832 0.1021 0.1025
H19 -0.0504 -0.0522 0.1877
H20 -0.2919 -0.0824 0.1375
H21 -0.4144 0.0912 0.0107
H22 -0.2899 0.2858 -0.0584
H23 -0.0542 0.3238 -0.0140

Forces:
C1 -6 -8 15
S2 0 3 -4
C3 11 -14 -9
N4 -9 -5 1
C5 -2 31 19
O6 23 -14 -5
C7 8 22 -15
C8 -11 -6 -10
C9 -24 -2 10
C10 84 -67 59
C11 3054 -4376 3161
C12 57 -86 62
H13 -2 -3 4
H14 6 -2 -3
H15 2 12 -9
H16 -2 -2 1
H17 -2 7 1
H18 -4 -6 0
H19 1 3 -3
H20 3 -11 3
H21 -8 5 -8
H22 -3162 4531 -3271
H23 -17 -11 2